Computed forces (±9 kJ/mol/nm), one bond to hydrogen stretched or pressed. Atoms in the order of the SMILES, hydrogens last

molecule                      bond    relaxed length (nm)  length (nm)  force on H, away from its neighbour (kJ/mol/nm)  energy above the relaxed shape (kJ/mol)
CC(C)/C=C/C=C\C=C\F           C4–H18  0.1088               0.1415       -4367                                            96.3
C=C[C@@H](CO)OC#N             C2–H11  0.1084               0.1192       -2654                                            15.9
C=C(C)[C@@H](CN)Cc1ccc(C)cc1  C5–H22  0.1090               0.1417       -4255                                            94.4
COC(C[C@@H]1CO1)OC            C5–H16  0.1084               0.0953       6335                                             36.2
COC(=O)/N=C\C=C/C#N           C1–H13  0.1086               0.0999       3671                                             14.7
CSCOS(=O)(=O)O                O8–H14  0.0977               0.1075       -2901                                            16.0
CSCOCOc1ccccc1                C5–H18  0.1090               0.1003       3549                                             14.1